Relaxed molecules: calculated positions (Å); atoms in the order of the SMILES, hydrogens last

{"atoms": ["C", "N", "C", "C", "Cl", "C", "Si", "H", "H", "H", "H", "H", "H", "H", "H", "H", "H"],
 "positions": [[1.287, -0.653, 0.201], [-0.014, -0.194, -0.237], [-0.925, -1.189, -0.554], [-0.664, -2.5, -0.635], [-1.878, -3.605, -1.182], [-0.553, 0.917, 0.549], [0.25, 2.569, 0.129], [1.738, -1.272, -0.573], [1.221, -1.24, 1.127], [1.933, 0.202, 0.376], [-1.92, -0.835, -0.791], [0.283, -2.962, -0.412], [-0.504, 0.706, 1.627], [-1.614, 1.02, 0.312], [1.714, 2.527, 0.315], [-0.31, 3.603, 1.022], [-0.046, 2.907, -1.276]]}

Bonds of each atom but hydrogen, with their lengths:
C1: N2 1.447, H8 1.089, H9 1.098, H10 1.086
N2: C1 1.447, C3 1.386, C6 1.464
C3: N2 1.386, C4 1.339, H11 1.082
C4: C3 1.339, Cl5 1.730, H12 1.077
Cl5: C4 1.730
C6: N2 1.464, Si7 1.884, H13 1.100, H14 1.092
Si7: C6 1.884, H15 1.476, H16 1.477, H17 1.475

Double bond: C3=C4

SMILES: CN(/C=C/Cl)C[SiH3]

---

{"atoms": ["C", "C", "N", "C", "C", "O", "H", "H", "H", "H", "H", "H", "H"],
 "positions": [[1.413, 1.222, -0.075], [1.177, -0.03, -0.859], [0.096, -0.689, -0.958], [-1.083, -0.246, -0.33], [-1.526, -1.126, 0.805], [-1.712, 0.702, -0.737], [2.253, 1.077, 0.604], [0.535, 1.532, 0.485], [1.687, 2.027, -0.758], [2.031, -0.421, -1.408], [-1.695, -2.135, 0.434], [-2.437, -0.729, 1.24], [-0.741, -1.184, 1.558]]}

Bonds of each atom but hydrogen, with their lengths:
C1: C2 1.496, H7 1.090, H8 1.087, H9 1.091
C2: C1 1.496, N3 1.270, H10 1.088
N3: C2 1.270, C4 1.407
C4: N3 1.407, C5 1.503, O6 1.208
C5: C4 1.503, H11 1.088, H12 1.085, H13 1.089
O6: C4 1.208

Double bonds: C2=N3, C4=O6

SMILES: C/C=N\C(C)=O